Computed conformers of O=C1N[C@@H](CCO)[C@H]1[C@@H]1CO1 (isolated molecules, atoms numbered as in the SMILES, hydrogens last, from a machine-learned potential, ±0.4 kJ/mol):

| conformer | shape | relative energy (kJ/mol) |
| --- | --- | --- |
| 1 | N3-C4-C5-C6 -71°; C4-C5-C6-O7 62°; C5-C6-O7-H18 68°; C4-C8-C9-C10 133° | 0.0 |
| 2 | N3-C4-C5-C6 -67°; C4-C5-C6-O7 -59°; C5-C6-O7-H18 -177°; C4-C8-C9-C10 133° | 3.0 |
| 3 | N3-C4-C5-C6 -179°; C4-C5-C6-O7 61°; C5-C6-O7-H18 178°; C4-C8-C9-C10 131° | 5.6 |
| 4 | N3-C4-C5-C6 16°; C4-C5-C6-O7 -72°; C5-C6-O7-H18 179°; C4-C8-C9-C10 134° | 7.4 |
| 5 | N3-C4-C5-C6 -69°; C4-C5-C6-O7 -177°; C5-C6-O7-H18 -60°; C4-C8-C9-C10 134° | 7.9 |